Electron affinities of radicals (calculated, gas phase, 298.15 K, ±0.5 kcal/mol)

radical: anion, electron affinity (kcal/mol)
- C[C](O)C(=O)OCC1CC1: C[C-](O)C(=O)OCC1CC1, 26.3
- CC([O])C(=O)OCC1CC1: CC([O-])C(=O)OCC1CC1, 53.4